Conformers (computed, isolated molecules, atoms numbered as in the SMILES, hydrogens last, machine-learned potential, ±0.1 kcal/mol):

CCO[C@H]1CC[C@@H]2CCCCC[C@@H]2C1:

| conformer | shape | relative energy (kcal/mol) |
| --- | --- | --- |
| 1 | C1-C2-O3-C4 180°; C2-O3-C4-C5 77°; O3 on C4 equatorial; C8 on C7 equatorial; C12 on C13 axial | 0.00 |
| 2 | C1-C2-O3-C4 -176°; C2-O3-C4-C5 162°; O3 on C4 equatorial; C8 on C7 equatorial; C12 on C13 axial | 0.01 |
| 3 | C1-C2-O3-C4 171°; C2-O3-C4-C5 68°; O3 on C4 axial; C8 on C7 axial; C12 on C13 equatorial | 0.01 |
| 4 | C1-C2-O3-C4 -179°; C2-O3-C4-C5 162°; O3 on C4 axial; C8 on C7 axial; C12 on C13 equatorial | 0.17 |

CCO[C@H]1CC[C@H]2CCN[C@]2(Nc2cncnc2)NC1:

| conformer | shape | relative energy (kcal/mol) |
| --- | --- | --- |
| 1 | C1-C2-O3-C4 175°; C2-O3-C4-C5 70°; N10-C11-N12-C13 -69°; C11-N12-C13-C14 7°; hydrogen bond N12-H···O3 2.01 Å | 0.00 |
| 2 | C1-C2-O3-C4 -177°; C2-O3-C4-C5 83°; N10-C11-N12-C13 -45°; C11-N12-C13-C14 -36° | 1.38 |
| 3 | C1-C2-O3-C4 179°; C2-O3-C4-C5 155°; N10-C11-N12-C13 -45°; C11-N12-C13-C14 -38° | 1.50 |
| 4 | C1-C2-O3-C4 179°; C2-O3-C4-C5 156°; N10-C11-N12-C13 -43°; C11-N12-C13-C14 143° | 1.51 |

CCO[C@H]1CC[C@@H]2CCN[C@]2(Nc2cncnc2)NC1:

| conformer | shape | relative energy (kcal/mol) |
| --- | --- | --- |
| 1 | C1-C2-O3-C4 177°; C2-O3-C4-C5 151°; N10-C11-N12-C13 -44°; C11-N12-C13-C14 -35° | 0.00 |
| 2 | C1-C2-O3-C4 -176°; C2-O3-C4-C5 157°; N10-C11-N12-C13 -76°; C11-N12-C13-C14 -139° | 0.20 |
| 3 | C1-C2-O3-C4 -84°; C2-O3-C4-C5 147°; N10-C11-N12-C13 -44°; C11-N12-C13-C14 -38° | 0.86 |
| 4 | C1-C2-O3-C4 174°; C2-O3-C4-C5 65°; N10-C11-N12-C13 -40°; C11-N12-C13-C14 142° | 1.70 |

CCO[C@H]1CC[C@@H]2CCN[C@@]2(Nc2cncnc2)NC1:

| conformer | shape | relative energy (kcal/mol) |
| --- | --- | --- |
| 1 | C1-C2-O3-C4 177°; C2-O3-C4-C5 155°; N10-C11-N12-C13 76°; C11-N12-C13-C14 -37° | 0.00 |
| 2 | C1-C2-O3-C4 83°; C2-O3-C4-C5 88°; N10-C11-N12-C13 78°; C11-N12-C13-C14 145° | 0.79 |
| 3 | C1-C2-O3-C4 -178°; C2-O3-C4-C5 85°; N10-C11-N12-C13 47°; C11-N12-C13-C14 46° | 1.29 |
| 4 | C1-C2-O3-C4 -175°; C2-O3-C4-C5 162°; N10-C11-N12-C13 74°; C11-N12-C13-C14 156° | 2.11 |

CCO[C@H]1CC[C@H]2CCN[C@@H]21:

| conformer | shape | relative energy (kcal/mol) |
| --- | --- | --- |
| 1 | C1-C2-O3-C4 -176°; C2-O3-C4-C5 173° | 0.00 |
| 2 | C1-C2-O3-C4 178°; C2-O3-C4-C5 73° | 0.11 |
| 3 | C1-C2-O3-C4 -71°; C2-O3-C4-C5 94° | 1.58 |
| 4 | C1-C2-O3-C4 -70°; C2-O3-C4-C5 -177° | 1.75 |

CCO[C@H]1CC[C@@H]2CCN[C@H]21:

| conformer | shape | relative energy (kcal/mol) |
| --- | --- | --- |
| 1 | C1-C2-O3-C4 179°; C2-O3-C4-C5 80° | 0.00 |
| 2 | C1-C2-O3-C4 173°; C2-O3-C4-C5 156° | 0.29 |
| 3 | C1-C2-O3-C4 -86°; C2-O3-C4-C5 157° | 1.18 |
| 4 | C1-C2-O3-C4 -70°; C2-O3-C4-C5 104° | 1.51 |
| 5 | C1-C2-O3-C4 79°; C2-O3-C4-C5 113° | 1.74 |